# Electron affinities of radicals (calculated, isolated molecules, 298.15 K, from a machine-learned potential, ±2 kJ/mol)

radical: anion; electron affinity (kJ/mol)
C=C[CH]C(=O)C=CCO: C=C[CH-]C(=O)C=CCO; 232
CC#CC(O)C=CC(=O)[CH]C: CC#CC(O)C=CC(=O)[CH-]C; 233
C=CCC(=O)C=CC[O]: C=CCC(=O)C=CC[O-]; 237
[CH2]C(=O)C(=O)C=CCO: [CH2-]C(=O)C(=O)C=CCO; 247
[CH2]C(=O)C(=O)C=CC(O)[SiH3]: [CH2-]C(=O)C(=O)C=CC(O)[SiH3]; 247
CC#CC([O])C=CC(=O)CC: CC#CC([O-])C=CC(=O)CC; 255
C=CCC([O])C=CC(=O)c1cccs1: C=CCC([O-])C=CC(=O)c1cccs1; 259
C=CCC([O])C=CC=O: C=CCC([O-])C=CC=O; 266
CC#CC([O])C=CC=O: CC#CC([O-])C=CC=O; 268
CC#CC(=O)C=CC([O])C(F)F: CC#CC(=O)C=CC([O-])C(F)F; 296